# Heats of reaction (computed, isolated molecules, 298.15 K, machine-learned potential, ±0.7 kcal/mol)

| reaction | type | heat of reaction (kcal/mol) | Gibbs energy of reaction (kcal/mol) |
| --- | --- | --- | --- |
| CS(=O)(=O)CC(CO)c1ccncc1 → C=C(CS(C)(=O)=O)c1ccncc1 + O | loss of water | 9.1 | -2.6 |
| CS(=O)(=O)CC(CO)c1ccncc1 + C → CC(CO)c1ccncc1 + CS(C)(=O)=O | exchange of groups with methane | 4.5 | 1.6 |
| O=C(NC1CS1)c1ccccc1 + O → NC1CS1 + O=C(O)c1ccccc1 | hydrolysis of the C(=O)-N bond | 1.0 | 0.0 |
| O=C(NC1CS1)c1ccccc1 + C → Cc1ccccc1 + O=CNC1CS1 | exchange of groups with methane | 8.8 | 5.9 |
| CC(C)(C)c1csc(C(N)=O)n1 + O → CC(C)(C)c1csc(C(=O)O)n1 + N | hydrolysis of the C(=O)-N bond | 4.6 | 5.1 |
| CC(C)(C)c1csc(C(N)=O)n1 + C → Cc1nc(C(C)(C)C)cs1 + NC=O | exchange of groups with methane | 11.7 | 8.6 |